## Computed geometry and vibrations (isolated molecules, Å, at the energy minimum)

### COC(=O)C(=O)/C=C\[C@@H](O)CC(C)=O, C9H12O5

26
C9H12O5
H -4.2563 -0.6250 2.4054
H -1.6314 -3.2309 0.0457
H 4.8264 2.3386 -1.4399
H 4.0662 3.5142 -0.3534
H -4.4438 0.0683 0.7705
O 3.4997 1.1165 0.4765
H -1.6928 0.3207 -0.1943
C 1.2435 -0.5902 0.4811
C 2.6663 1.3214 -0.3703
C -0.8235 -1.6176 -0.6124
O -2.3884 -2.1326 1.6435
H 2.0170 -0.6664 1.2302
H 3.8878 3.6976 -2.1227
C -2.6799 -1.1115 1.0498
C 3.9710 2.9948 -1.3030
C -2.0060 -0.7233 -0.2438
O 2.7567 2.2321 -1.3289
C 1.3442 0.5390 -0.4496
H -2.7563 -0.7847 -1.0371
H 0.3127 -2.3430 1.1155
O 0.4850 0.8777 -1.2373
C 0.2878 -1.5307 0.3994
C -3.7384 -0.1761 1.5641
H -0.4502 -1.2842 -1.5787
O -1.2274 -2.9623 -0.7871
H -3.2698 0.7577 1.8768

Harmonic vibrations (cm^-1): 19, 26, 47, 72, 85, 106, 127, 143, 160, 180, 207, 242, 292, 334, 355, 359, 392, 464, 477, 517, 554, 558, 568, 666, 766, 786, 816, 845, 857, 875, 956, 984, 986, 1006, 1022, 1107, 1115, 1122, 1186, 1195, 1217, 1223, 1245, 1289, 1324, 1341, 1384, 1408, 1434, 1444, 1453, 1472, 1481, 1485, 1498, 1506, 1657, 1736, 1757, 1781, 3040, 3047, 3068, 3096, 3098, 3118, 3151, 3166, 3174, 3188, 3217, 3770
Zero-point energy: 5.570 eV
Entropy at 298.15 K (vibrations below 60 cm^-1 counted as 60): 524.5 J/(mol K)
Rotational constants (GHz): 1.498, 0.286, 0.275

### COC(=O)C(=O)/C=C/[C@@H](O)CF, C7H9FO4

21
C7H9FO4
H -0.4451 0.8435 1.9540
C -0.9567 0.4298 1.0915
F -3.9820 -1.1090 2.4726
C -0.2605 0.2104 -0.0264
C 1.1806 0.5362 -0.0536
H -0.7183 -0.1934 -0.9155
H 3.8270 -0.8192 -2.7849
O 3.1817 0.5140 -1.3304
H 3.4782 0.8196 -3.3625
H -2.1594 -1.8440 2.0441
O 1.3145 -0.2374 -2.3342
O 1.7952 1.0136 0.8722
H -2.9160 1.0595 1.5650
C -2.6151 -0.8979 2.3316
O -2.9415 -0.3164 0.0238
C 1.8899 0.2216 -1.3796
H 4.9197 0.5258 -2.3468
C 3.8943 0.2384 -2.5439
H -2.2244 -0.5596 3.2901
H -3.8522 -0.5746 0.1868
C -2.4099 0.1390 1.2462

Harmonic vibrations (cm^-1): 20, 29, 74, 87, 121, 139, 157, 172, 211, 252, 276, 309, 356, 374, 430, 489, 516, 535, 632, 774, 805, 878, 897, 911, 970, 1012, 1024, 1057, 1113, 1121, 1186, 1190, 1219, 1230, 1273, 1288, 1312, 1345, 1378, 1412, 1444, 1481, 1498, 1505, 1506, 1691, 1754, 1783, 2990, 3067, 3068, 3134, 3150, 3162, 3188, 3237, 3831
Zero-point energy: 4.344 eV
Entropy at 298.15 K (vibrations below 60 cm^-1 counted as 60): 477.7 J/(mol K)
Rotational constants (GHz): 2.824, 0.320, 0.297

### COC(=O)C(=O)/C=C\[C@@H](O)CF, C7H9FO4

21
C7H9FO4
C 3.7392 -1.3334 1.7792
C -1.8321 2.0388 -1.1722
H -1.1093 -1.2220 1.4272
F -1.8642 2.7524 -2.3666
C 1.5077 -0.9455 1.2866
O 0.8992 0.6187 -0.4159
H -2.7469 2.2704 -0.6282
O 2.7620 -0.6794 0.9568
H 3.6260 -2.4115 1.7069
C -1.8780 -0.2642 -0.2774
H -2.8865 0.8193 -3.0736
C -1.7718 0.5635 -1.5177
H -2.8816 -0.6193 -0.0754
O -2.8761 0.2089 -2.3317
O 1.1592 -1.6631 2.1906
C 0.5093 -0.2103 0.3776
H 3.6197 -1.0279 2.8150
H 4.6995 -1.0180 1.3909
H -0.8271 0.3735 -2.0320
C -0.8959 -0.5970 0.5734
H -0.9525 2.3460 -0.6134

Harmonic vibrations (cm^-1): 24, 32, 69, 116, 131, 143, 158, 179, 221, 279, 294, 352, 356, 381, 440, 496, 522, 561, 574, 742, 804, 858, 871, 921, 981, 1020, 1043, 1065, 1113, 1120, 1135, 1185, 1220, 1224, 1270, 1278, 1339, 1344, 1384, 1426, 1461, 1482, 1498, 1501, 1505, 1672, 1744, 1782, 3051, 3069, 3076, 3152, 3153, 3172, 3190, 3221, 3827
Zero-point energy: 4.354 eV
Entropy at 298.15 K (vibrations below 60 cm^-1 counted as 60): 471.9 J/(mol K)
Rotational constants (GHz): 2.298, 0.384, 0.348